**Bond strengths, calculated (isolated molecules, 298.15 K, machine-learned potential, ±2 kJ/mol)**

**C=Cc1cnc(C(C)=O)cn1**

bond	radicals formed	bond dissociation enthalpy (kJ/mol)
C-C	C=Cc1cnc([C]=O)cn1 + [CH3]	370
C-C	C=Cc1cn[c]cn1 + C[C]=O	393
C-H	[CH2]C(=O)c1cnc(C=C)cn1 + [H]	400
C-H	C=[C]c1cnc(C(C)=O)cn1 + [H]	437
C-H	C=Cc1[c]nc(C(C)=O)cn1 + [H]	447
C-H	C=Cc1cnc(C(C)=O)[c]n1 + [H]	454
C-H	[CH]=Cc1cnc(C(C)=O)cn1 + [H]	467
C-C	[CH]=C + CC(=O)c1cn[c]cn1	475

**CS(=O)C=Cc1ccccc1**

bond	radicals formed	bond dissociation enthalpy (kJ/mol)
C-S	[CH3] + O=[S]C=Cc1ccccc1	208
C-S	C[S]=O + [CH]=Cc1ccccc1	273
C-H	[CH2]S(=O)C=Cc1ccccc1 + [H]	428
C-H	CS(=O)C=[C]c1ccccc1 + [H]	434
C-H	CS(=O)[C]=Cc1ccccc1 + [H]	459
C-H	CS(=O)C=Cc1[c]cccc1 + [H]	469
C-H	CS(=O)C=Cc1c[c]ccc1 + [H]	471
C-H	CS(=O)C=Cc1cc[c]cc1 + [H]	473
C-C	[CH]=CS(C)=O + [c]1ccccc1	488

**CN(C)c1ccc2cccc(F)c2c1**

bond	radicals formed	bond dissociation enthalpy (kJ/mol)
C-N	[CH3] + C[N]c1ccc2cccc(F)c2c1	289
C-H	[CH2]N(C)c1ccc2cccc(F)c2c1 + [H]	376
C-N	C[N]C + Fc1cccc2cc[c]cc12	399
C-H	CN(C)c1[c]cc2cccc(F)c2c1 + [H]	464
C-H	CN(C)c1c[c]c2cccc(F)c2c1 + [H]	473
C-H	CN(C)c1[c]c2c(F)cccc2cc1 + [H]	474
C-H	CN(C)c1ccc2c[c]cc(F)c2c1 + [H]	474
C-H	CN(C)c1ccc2[c]ccc(F)c2c1 + [H]	476
C-H	CN(C)c1ccc2cc[c]c(F)c2c1 + [H]	482
C-F	CN(C)c1ccc2ccc[c]c2c1 + [F]	530